# Bonds broken and formed (calculated, gas phase, 298.15 K, bond dissociation enthalpies in kcal/mol, from a machine-learned potential, ±0.4 kcal/mol)

CC(O)N=O + ClCl -> O=NC(O)CCl + Cl
Broken: C-H in CC(O)N=O 102.3, Cl-Cl in ClCl 57.8
Formed: C-Cl in O=NC(O)CCl 82.5, H-Cl in Cl 103.0
ΔH = 160.1 - 185.5 = -25.4 kcal/mol